## Computed conformers of CO[C@H]1CCC[C@H]2CC[C@@H](NCc3nc[nH]n3)[C@H]21 (gas phase, atoms numbered as in the SMILES, hydrogens last, from a machine-learned potential, ±0.4 kJ/mol)

| conformer | shape | ΔE (kJ/mol) |
| --- | --- | --- |
| 1 | C1-O2-C3-C4 72°; C9-C10-N11-C12 -76°; C10-N11-C12-C13 66°; N11-C12-C13-N14 63°; O2 on C3 axial; C8 on C7 axial; C10 on C18 equatorial | 0.00 |
| 2 | C1-O2-C3-C4 71°; C9-C10-N11-C12 -159°; C10-N11-C12-C13 -69°; N11-C12-C13-N14 -72°; O2 on C3 axial; C8 on C7 axial; C10 on C18 equatorial | 0.97 |
| 3 | C1-O2-C3-C4 76°; C9-C10-N11-C12 -66°; C10-N11-C12-C13 173°; N11-C12-C13-N14 -52°; O2 on C3 axial; C8 on C7 axial; C10 on C18 equatorial; hydrogen bond N11-H···O2 2.26 Å | 1.39 |
| 4 | C1-O2-C3-C4 68°; C9-C10-N11-C12 -66°; C10-N11-C12-C13 -72°; N11-C12-C13-N14 -71°; O2 on C3 axial; C8 on C7 axial; C10 on C18 equatorial; hydrogen bond N11-H···O2 2.27 Å | 7.27 |
| 5 | C1-O2-C3-C4 96°; C9-C10-N11-C12 -167°; C10-N11-C12-C13 58°; N11-C12-C13-N14 -107°; O2 on C3 axial; C8 on C7 axial; C10 on C18 equatorial | 7.57 |